**Computed reaction enthalpies from bond strengths (gas phase, 298.15 K, bond dissociation enthalpies in kJ/mol, machine-learned potential, ±2 kJ/mol)**

Cc1ccc(C2COO2)cc1 + chlorine, ClCl → hydrogen chloride, Cl + Cc1ccc(C2COO2)cc1Cl
Broken: H-C in Cc1ccc(C2COO2)cc1 472, Cl-Cl in chlorine, ClCl 242
Formed: H-Cl in hydrogen chloride, Cl 431, C-Cl in Cc1ccc(C2COO2)cc1Cl 408
ΔH = 714 - 839 = -125 kJ/mol

CC(=O)OC(C)c1ccc(Cl)cc1 + chloromethane, CCl → methane, C + CC(=O)OC(C)(Cl)c1ccc(Cl)cc1
Broken: H-C in CC(=O)OC(C)c1ccc(Cl)cc1 369, C-Cl in chloromethane, CCl 350
Formed: H-C in methane, C 438, C-Cl in CC(=O)OC(C)(Cl)c1ccc(Cl)cc1 293
ΔH = 719 - 731 = -12 kJ/mol